**Bond lengths and angles, computed (isolated molecules, atoms numbered as in the SMILES, hydrogens last)**

**O=C(N[C@@]12CCCCC[C@H]1CC2)[C@@H]1CC[C@@H]2CCCC[C@@H]2OC1**

bond: length (Å)
O1=C2: 1.223
C2-N3: 1.356
N3-C4: 1.459
C4-C5: 1.517
C5-C6: 1.528
C6-C7: 1.536
C7-C8: 1.536
C8-C9: 1.542
C9-C10: 1.513
C10-C11: 1.541
C11-C12: 1.547
C2-C13: 1.533
C13-C14: 1.532
C14-C15: 1.528
C15-C16: 1.534
C16-C17: 1.533
C17-C18: 1.522
C18-C19: 1.523
C19-C20: 1.523
C20-C21: 1.520
C21-O22: 1.428
O22-C23: 1.422
C10-C4: 1.548
C23-C13: 1.526
C12-C4: 1.549
C21-C16: 1.532
N3-H24: 1.008
C5-H25: 1.091
C5-H26: 1.094
C6-H27: 1.094
C6-H28: 1.092
C7-H29: 1.092
C7-H30: 1.094
C8-H31: 1.091
C8-H32: 1.092
C9-H33: 1.092
C9-H34: 1.093
C10-H35: 1.092
C11-H36: 1.088
C11-H37: 1.090
C12-H38: 1.085
C12-H39: 1.089
C13-H40: 1.095
C14-H41: 1.093
C14-H42: 1.089
C15-H43: 1.092
C15-H44: 1.093
C16-H45: 1.094
C17-H46: 1.091
C17-H47: 1.095
C18-H48: 1.094
C18-H49: 1.091
C19-H50: 1.094
C19-H51: 1.090
C20-H52: 1.091
C20-H53: 1.093
C21-H54: 1.099
C23-H55: 1.093
C23-H56: 1.091

angle: value (degrees)
O1-C2-N3: 123.0
O1-C2-C13: 119.4
N3-C2-C13: 117.6
C2-N3-C4: 121.6
N3-C4-C5: 112.3
N3-C4-C10: 110.1
N3-C4-C12: 109.8
C5-C4-C10: 114.8
C5-C4-C12: 120.1
C10-C4-C12: 87.2
C4-C5-C6: 112.7
C5-C6-C7: 116.4
C6-C7-C8: 115.4
C7-C8-C9: 116.9

**O=C(N[C@@]12CCCCC[C@H]1SCNC2)c1ccccc1CCO**

bond: length (Å)
O1=C2: 1.226
C2-N3: 1.351
N3-C4: 1.464
C4-C5: 1.546
C5-C6: 1.532
C6-C7: 1.530
C7-C8: 1.525
C8-C9: 1.526
C9-C10: 1.533
C10-S11: 1.820
S11-C12: 1.831
C12-N13: 1.435
N13-C14: 1.453
C2-C15: 1.506
C15:C16: 1.399
C16:C17: 1.385
C17:C18: 1.392
C18:C19: 1.386
C19:C20: 1.399
C20-C21: 1.509
C21-C22: 1.519
C22-O23: 1.421
C10-C4: 1.538
C20:C15: 1.399
C14-C4: 1.545
N3-H24: 1.014
C5-H25: 1.092
C5-H26: 1.089
C6-H27: 1.094
C6-H28: 1.091
C7-H29: 1.092
C7-H30: 1.095
C8-H31: 1.094
C8-H32: 1.092
C9-H33: 1.092
C9-H34: 1.092
C10-H35: 1.093
C12-H36: 1.091
C12-H37: 1.087
N13-H38: 1.012
C14-H39: 1.087
C14-H40: 1.095
C16-H41: 1.081
C17-H42: 1.081
C18-H43: 1.081
C19-H44: 1.083
C21-H45: 1.092
C21-H46: 1.089
C22-H47: 1.093
C22-H48: 1.093
O23-H49: 0.958

angle: value (degrees)
O1-C2-N3: 123.6
O1-C2-C15: 120.0
N3-C2-C15: 116.3
C2-N3-C4: 123.5
N3-C4-C5: 109.8
N3-C4-C10: 108.0
N3-C4-C14: 109.9
C5-C4-C10: 111.3
C5-C4-C14: 108.7
C10-C4-C14: 109.1
C4-C5-C6: 117.6
C5-C6-C7: 113.9
C6-C7-C8: 116.1
C7-C8-C9: 114.8

**O=C(N[C@@]12CCCCCC[C@@H]1OCC2)c1ccccc1S**

bond: length (Å)
O1=C2: 1.227
C2-N3: 1.354
N3-C4: 1.468
C4-C5: 1.528
C5-C6: 1.530
C6-C7: 1.534
C7-C8: 1.533
C8-C9: 1.529
C9-C10: 1.529
C10-C11: 1.529
C11-O12: 1.428
O12-C13: 1.435
C13-C14: 1.522
C2-C15: 1.498
C15:C16: 1.398
C16:C17: 1.387
C17:C18: 1.390
C18:C19: 1.387
C19:C20: 1.398
C20-S21: 1.762
C11-C4: 1.536
C20:C15: 1.405
C14-C4: 1.534
N3-H22: 1.007
C5-H23: 1.091
C5-H24: 1.089
C6-H25: 1.091
C6-H26: 1.094
C7-H27: 1.095
C7-H28: 1.091
C8-H29: 1.093
C8-H30: 1.091
C9-H31: 1.092
C9-H32: 1.093
C10-H33: 1.090
C10-H34: 1.090
C11-H35: 1.092
C13-H36: 1.090
C13-H37: 1.090
C14-H38: 1.086
C14-H39: 1.090
C16-H40: 1.082
C17-H41: 1.080
C18-H42: 1.081
C19-H43: 1.081
S21-H44: 1.340

angle: value (degrees)
O1-C2-N3: 123.1
O1-C2-C15: 122.7
N3-C2-C15: 114.1
C2-N3-C4: 125.1
N3-C4-C5: 110.6
N3-C4-C11: 105.4
N3-C4-C14: 110.1
C5-C4-C11: 117.7
C5-C4-C14: 112.5
C11-C4-C14: 99.9
C4-C5-C6: 117.2
C5-C6-C7: 117.2
C6-C7-C8: 116.7
C7-C8-C9: 116.7